Tautomeric equilibria (calculated, gas phase, 298.15 K, from a machine-learned potential, ±0.016 eV)

tautomer A: tautomer B, ΔH (A to B) (eV), ΔG (A to B) (eV)
- OC(O)=C1CCC1Cl: O=C(O)C1CCC1Cl, -1.065, -1.054